Distorted molecules: calculated positions (Å) and forces (meV/Å, ±9); atoms in the order of the SMILES, hydrogens last

## CC(C)/C(O)=C/C(=O)C[C@@H]1CO1

Energy above the relaxed shape: 1262 meV

atom	x (Å)	y (Å)	z (Å)	Fx (meV/Å)	Fy (meV/Å)	Fz (meV/Å)
C1	1.838	-1.254	-1.628	-3570	2938	2328
C2	0.875	-2.158	-0.839	2662	-2595	-882
C3	1.660	-2.863	0.322	-404	-2176	-2193
C4	-0.221	-1.492	-0.254	-5719	-35	1987
O5	-1.258	-2.395	0.209	2095	1851	-639
C6	-0.461	-0.148	-0.153	-292	-912	-145
C7	-1.687	0.381	0.391	-1685	-1136	1778
O8	-2.570	-0.357	0.976	1875	1781	-1580
C9	-1.873	1.905	0.400	-2187	-983	2280
C10	-0.734	2.555	1.074	1046	2897	-2086
C11	-0.272	3.977	0.692	-1050	-1914	390
O12	0.403	2.814	0.217	453	-57	785
H13	2.227	-0.473	-0.912	-124	-799	-828
H14	2.593	-1.706	-2.111	2582	-1924	-1379
H15	1.224	-0.713	-2.364	371	-26	49
H16	0.445	-2.976	-1.489	478	828	540
H17	2.491	-3.481	-0.102	-505	745	316
H18	1.032	-3.563	0.860	-292	8	15
H19	2.011	-2.167	0.997	953	1553	1320
H20	-1.994	-1.832	0.630	1089	-138	-546
H21	0.246	0.506	-0.596	390	651	-110
H22	-2.073	2.265	-0.570	148	524	-1245
H23	-2.826	2.124	1.020	1407	-527	-943
H24	-0.504	2.242	2.040	520	-621	1403
H25	0.199	4.675	1.400	16	-686	-371
H26	-0.872	4.379	-0.093	-258	753	-247

## CC(=O)CC[C@@H](Br)N(C)C

Energy above the relaxed shape: 7828 meV

atom	x (Å)	y (Å)	z (Å)	Fx (meV/Å)	Fy (meV/Å)	Fz (meV/Å)
C1	-1.418	3.092	1.603	-6899	7840	-1496
C2	-0.660	2.182	1.065	9838	-5782	5999
O3	0.248	1.736	2.026	-3266	623	-5188
C4	-0.639	1.806	-0.271	8290	159	-2763
C5	0.376	0.674	-0.704	-3349	-272	-1053
C6	-0.109	-0.592	-0.050	2988	-2820	-1241
Br7	-2.065	-1.215	-0.919	1159	507	453
N8	0.941	-1.609	-0.270	-2079	-182	4015
C9	1.410	-1.852	-1.594	-5538	-10364	2674
C10	0.641	-2.796	0.646	2307	-4207	-19303
H11	-1.222	4.124	0.931	-964	-2260	1848
H12	-1.429	3.278	2.609	1231	461	2365
H13	-2.485	2.806	1.494	40	486	-817
H14	-0.340	2.606	-1.022	313	335	1584
H15	-1.482	1.742	-0.691	-7118	-1707	-2560
H16	1.408	0.840	-0.380	-365	231	-305
H17	0.202	0.447	-1.854	830	972	2204
H18	-0.321	-0.608	1.004	-398	391	80
H19	1.819	-1.111	-1.948	3227	7942	-4203
H20	2.227	-2.605	-1.611	-652	132	490
H21	0.460	-2.412	-2.174	2421	1791	679
H22	1.287	-3.630	0.660	2007	-59	-213
H23	0.368	-2.658	1.446	-5523	3516	14245
H24	-0.229	-3.542	-0.124	1497	2264	2508

## Nc1ccc(CSC(=O)CC(F)(F)F)cc1

Energy above the relaxed shape: 545 meV

atom	x (Å)	y (Å)	z (Å)	Fx (meV/Å)	Fy (meV/Å)	Fz (meV/Å)
N1	-1.617	-1.993	4.070	16	39	-36
C2	-1.214	-1.752	2.756	554	-673	125
C3	-1.817	-0.747	1.998	73	308	-945
C4	-1.459	-0.550	0.672	1872	-1715	-690
C5	-0.398	-1.434	0.004	-5089	4267	3044
C6	-0.099	-1.137	-1.363	1036	-526	-1714
S7	1.394	-0.113	-1.553	118	94	-119
C8	0.664	1.487	-1.564	-12	10	20
O9	-0.519	1.704	-1.482	-4	-6	-24
C10	1.691	2.601	-1.687	1	33	26
C11	1.636	3.276	-3.036	-26	-7	-21
F12	1.821	2.401	-4.030	3	1	0
F13	0.475	3.890	-3.252	15	-10	11
F14	2.602	4.197	-3.130	3	10	3
C15	0.103	-2.357	0.825	1722	-1886	-149
C16	-0.248	-2.559	2.151	-522	350	555
H17	-2.016	-1.195	4.535	-15	31	13
H18	-0.920	-2.440	4.643	-36	6	-28
H19	-2.575	-0.120	2.450	-14	20	-20
H20	-1.926	0.240	0.100	63	-34	-83
H21	0.148	-2.075	-1.856	114	54	-424
H22	-0.884	-0.636	-1.927	-68	-27	246
H23	1.478	3.353	-0.929	-3	-16	-8
H24	2.703	2.224	-1.551	8	-9	-1
H25	0.856	-2.994	0.375	178	-323	256
H26	0.220	-3.351	2.720	11	7	-39

## c1ccsc1

Energy above the relaxed shape: 2666 meV

atom	x (Å)	y (Å)	z (Å)	Fx (meV/Å)	Fy (meV/Å)	Fz (meV/Å)
C1	-0.712	0.587	0.361	-2643	4598	-3491
C2	0.401	0.050	0.925	-4261	8535	9534
C3	0.870	-0.847	0.314	9780	-13397	-9221
S4	0.267	-0.834	-1.342	3093	-3935	-892
C5	-0.783	0.314	-1.054	-1748	1732	4520
H6	-1.165	1.526	0.736	-90	-995	-11
H7	0.738	0.329	1.906	-130	107	374
H8	1.860	-1.636	0.453	-3113	2662	-98
H9	-1.515	0.564	-1.754	-888	692	-714

## COCCC(=O)[C@@H](O)COC

Energy above the relaxed shape: 284 meV

atom	x (Å)	y (Å)	z (Å)	Fx (meV/Å)	Fy (meV/Å)	Fz (meV/Å)
C1	1.109	-2.020	3.028	373	-1336	1635
O2	0.811	-1.359	1.864	-423	-166	-679
C3	1.452	-0.137	1.795	684	1273	-872
C4	1.001	0.558	0.491	-94	-757	454
C5	-0.508	0.790	0.581	1744	-932	-548
O6	-0.939	1.528	1.422	-908	650	545
C7	-1.407	0.008	-0.357	-592	600	782
O8	-2.742	0.130	0.117	337	822	567
C9	-1.328	0.581	-1.765	-258	-1954	-835
O10	-0.060	0.252	-2.353	-588	416	1094
C11	0.012	0.728	-3.667	-1281	-452	-44
H12	0.777	-1.464	3.909	-56	201	34
H13	2.200	-2.213	3.183	-603	126	-407
H14	0.572	-2.985	3.060	329	464	-266
H15	1.234	0.522	2.636	-314	-119	257
H16	2.550	-0.257	1.783	-222	-115	-81
H17	1.252	-0.114	-0.339	-39	503	67
H18	1.510	1.520	0.432	-27	-73	-229
H19	-1.097	-1.040	-0.350	13	68	-40
H20	-2.709	0.817	0.843	65	-1006	-1063
H21	-2.127	0.061	-2.347	407	382	298
H22	-1.590	1.627	-1.757	359	664	-77
H23	0.979	0.500	-4.055	658	39	-218
H24	-0.212	1.784	-3.664	190	480	-340
H25	-0.753	0.211	-4.274	247	225	-33

## C#C[C@@H](N)C(=O)NCOC

Energy above the relaxed shape: 4176 meV

atom	x (Å)	y (Å)	z (Å)	Fx (meV/Å)	Fy (meV/Å)	Fz (meV/Å)
C1	-1.250	-1.001	2.727	-3541	732	2687
C2	-0.497	-1.233	1.858	819	-72	-662
C3	0.529	-1.490	0.973	4048	-1748	-4226
N4	0.227	-2.620	-0.013	2239	10405	-2798
C5	1.033	-0.191	0.157	-659	2280	3390
O6	1.534	0.758	0.774	226	-1655	-396
N7	0.631	-0.078	-1.092	-1055	-2011	-932
C8	0.609	1.029	-1.903	-652	5855	8960
O9	-0.589	1.907	-1.909	1278	-556	2454
C10	-0.802	2.486	-0.508	-8111	-575	-7533
H11	-2.118	-0.826	3.352	829	-60	-253
H12	1.479	-1.812	1.429	-493	472	698
H13	-0.198	-3.288	0.323	-6313	-7960	4967
H14	1.009	-3.041	-0.327	3650	-845	-1438
H15	-0.061	-0.719	-1.275	-1515	-2346	-867
H16	1.372	1.632	-1.359	69	157	-1169
H17	0.789	0.923	-2.806	1720	-1658	-8247
H18	-0.084	2.959	-0.077	4645	3315	1946
H19	-1.917	3.104	-0.804	3678	-1107	1305
H20	-1.161	1.732	0.054	-863	-2623	2115

## CC(=O)CCC(=O)N(C)CCC(=O)O

Energy above the relaxed shape: 1452 meV

atom	x (Å)	y (Å)	z (Å)	Fx (meV/Å)	Fy (meV/Å)	Fz (meV/Å)
C1	-2.201	-2.236	1.271	-913	-2015	729
C2	-1.933	-1.035	0.439	467	-2311	-1424
O3	-1.810	-1.203	-0.769	-127	448	-59
C4	-1.657	0.245	1.058	-738	1506	2370
C5	-0.391	0.269	1.941	1032	397	429
C6	0.701	-0.231	0.987	949	-878	626
O7	0.911	-1.470	0.947	-171	2239	-337
N8	1.385	0.687	0.195	-488	-3763	2229
C9	1.094	2.051	0.196	1796	3515	1563
C10	2.246	0.054	-0.777	-395	1380	-2321
C11	1.323	-0.434	-1.977	3068	4301	-894
C12	0.592	0.734	-2.660	336	2006	1367
O13	1.178	1.677	-3.215	-1841	-2547	1011
O14	-0.751	0.773	-2.333	1683	1499	-1682
H15	-2.648	-3.132	0.723	638	1563	194
H16	-2.906	-2.039	2.096	492	111	-83
H17	-1.242	-2.627	1.680	-516	575	-118
H18	-2.502	0.485	1.753	409	70	-787
H19	-1.539	0.989	0.292	-262	422	-302
H20	-0.418	-0.453	2.806	-121	772	-1014
H21	-0.183	1.327	2.345	-527	-1681	-675
H22	1.016	2.564	1.270	57	-1443	-2097
H23	1.999	2.589	-0.247	-1441	-596	265
H24	0.206	2.272	-0.356	-507	489	-446
H25	2.905	0.852	-1.183	-218	-601	303
H26	2.843	-0.772	-0.384	-426	199	136
H27	0.701	-1.094	-1.592	-2796	-3379	1284
H28	1.953	-0.748	-2.755	897	-1278	-839
H29	-1.024	-0.012	-1.869	-334	-1000	571

## C#CC[C@@H]1C(=O)NC(=O)[C@H]1C(N)=O

Energy above the relaxed shape: 8035 meV

atom	x (Å)	y (Å)	z (Å)	Fx (meV/Å)	Fy (meV/Å)	Fz (meV/Å)
C1	3.081	-1.070	0.495	-4109	-1140	969
C2	1.957	-1.474	0.762	-1192	1317	898
C3	0.490	-1.617	1.217	1870	-4344	-10271
C4	-0.552	-0.814	0.171	7036	-2242	-505
C5	-0.347	-1.267	-1.324	-812	-9894	7413
O6	-0.299	-2.450	-1.673	-101	2254	-529
N7	-0.263	-0.202	-1.939	717	-9442	-18966
C8	-0.230	0.800	-1.376	-1995	20183	5111
O9	-0.313	1.988	-1.849	896	-2595	-238
C10	-0.272	0.640	0.037	466	-2440	3717
C11	-1.156	1.317	1.043	5810	8529	-12762
N12	-1.232	2.623	0.726	654	7521	-4639
O13	-1.690	1.055	1.944	-7250	-7872	13672
H14	4.027	-1.032	0.189	3142	376	-941
H15	0.308	-1.330	2.095	-1155	2262	7030
H16	0.319	-2.797	1.070	-130	2665	538
H17	-1.435	-1.108	0.499	-4311	-736	1355
H18	-0.238	-0.394	-3.153	66	1431	4471
H19	0.737	0.949	0.300	388	-436	586
H20	-0.758	3.141	-0.333	-1870	-2789	4177
H21	-1.895	3.342	1.234	1883	-2607	-1086